Effects of one substituent, computed (isolated molecules, 298.15 K, from a machine-learned potential, ±2 kJ/mol)

**Bond dissociation enthalpy**

substituent	molecule	product	bond dissociation enthalpy (kJ/mol)
benzyl	COc1cccc(NCCc2ccccc2)c1	COc1cc[c]c(NCCc2ccccc2)c1 + [H]	474.7
cyano	COc1cccc(NCC#N)c1	COc1cc[c]c(NCC#N)c1 + [H]	475.1
ethyl	CCCNc1cccc(OC)c1	CCCNc1[c]ccc(OC)c1 + [H]	475.1
fluoro	COc1cccc(NCF)c1	COc1cc[c]c(NCF)c1 + [H]	476.4
methoxycarbonyl	COC(=O)CNc1cccc(OC)c1	COC(=O)CNc1[c]ccc(OC)c1 + [H]	477.4

substituent	molecule	product	bond dissociation enthalpy (kJ/mol)
phenyl	COP(=O)(OC)OC(C)Cc1ccccc1	COP(=O)(OC)OC(C)[CH]c1ccccc1 + [H]	378.7
dimethylamino	COP(=O)(OC)OC(C)CN(C)C	COP(=O)(OC)OC(C)[CH]N(C)C + [H]	379.8
acetyl	COP(=O)(OC)OC(C)CC(C)=O	COP(=O)(OC)OC(C)[CH]C(C)=O + [H]	397.4
methyl	CCC(C)OP(=O)(OC)OC	C[CH]C(C)OP(=O)(OC)OC + [H]	417.6
nitro	COP(=O)(OC)OC(C)C[N+](=O)[O-]	COP(=O)(OC)OC(C)[CH][N+](=O)[O-] + [H]	418.3

**Deprotonation enthalpy**

substituent	molecule	product	deprotonation enthalpy (kJ/mol)
nitro	CC(CCBr)[N+](=O)[O-]	C[C-](CCBr)[N+](=O)[O-]	1456.2
formyl	CC(C=O)CCBr	C[C-](C=O)CCBr	1484.9
acetyl	CC(=O)C(C)CCBr	CC(=O)[C-](C)CCBr	1505.8
cyano	CC(C#N)CCBr	C[C-](C#N)CCBr	1532.4
carbamoyl	CC(CCBr)C(N)=O	C[C-](CCBr)C(N)=O	1536.5